Calculated positions (Å), relaxed molecules. Atoms in the order of the SMILES, hydrogens last

## O=CCCO

atom x y z
O1 -1.82 -0.58 0.27
C2 -0.86 -1.13 -0.22
C3 0.48 -0.47 -0.40
C4 0.47 0.99 0.02
O5 0.20 1.14 1.39
H6 -0.93 -2.17 -0.56
H7 0.77 -0.58 -1.45
H8 1.21 -1.03 0.18
H9 1.45 1.43 -0.15
H10 -0.25 1.54 -0.59
H11 -0.71 0.86 1.52

Angles: O1–C2–C3 124°, C2–C3–C4 112°, C3–C4–O5 112°

## C=CCCC(CN)(OC)OC

atom x y z
C1 1.69 -2.86 0.93
C2 1.49 -2.29 -0.26
C3 0.16 -1.83 -0.78
C4 0.14 -0.34 -1.17
C5 -0.32 0.59 -0.06
C6 0.55 0.55 1.19
N7 1.94 0.93 1.00
O8 -0.31 1.87 -0.67
C9 -0.72 2.94 0.16
O10 -1.61 0.27 0.42
C11 -2.63 0.21 -0.57
H12 2.67 -3.18 1.24
H13 0.87 -3.01 1.62
H14 2.33 -2.16 -0.93
H15 -0.07 -2.42 -1.67
H16 -0.62 -2.03 -0.05
H17 -0.52 -0.18 -2.03
H18 1.13 -0.02 -1.49
H19 0.09 1.21 1.93
H20 0.51 -0.45 1.61
H21 2.45 0.17 0.57
H22 2.00 1.72 0.37
H23 -1.65 2.71 0.68
H24 0.05 3.21 0.89
H25 -0.88 3.79 -0.50
H26 -3.57 0.20 -0.02
H27 -2.56 -0.70 -1.17
H28 -2.60 1.08 -1.22

Angles: C1–C2–C3 125°, C2–C3–C4 113°, C3–C4–C5 114°, C4–C5–C6 114°, C4–C5–O8 104°, C4–C5–O10 113°, C6–C5–O8 112°, C6–C5–O10 104°, O8–C5–O10 111°, C5–C6–N7 116°, C5–O8–C9 115°, C5–O10–C11 115°

## N#C[C@H]1CC[C@@H]1[C@@H]1CO1

atom x y z
N1 1.28 3.27 1.21
C2 0.62 2.34 0.99
C3 -0.19 1.18 0.66
C4 -1.33 1.35 -0.37
C5 -0.96 -0.04 -0.93
C6 0.43 0.11 -0.28
C7 1.05 -1.08 0.39
C8 0.76 -2.44 -0.04
O9 0.17 -1.90 1.14
H10 -0.56 0.71 1.57
H11 -2.33 1.50 0.02
H12 -1.10 2.14 -1.08
H13 -1.53 -0.83 -0.44
H14 -1.00 -0.17 -2.01
H15 1.14 0.57 -0.96
H16 2.00 -0.89 0.88
H17 1.49 -3.23 0.13
H18 0.07 -2.60 -0.87

Angles: N1–C2–C3 178°, C2–C3–C4 118°, C2–C3–C6 118°, C4–C3–C6 88°, C3–C4–C5 88°, C4–C5–C6 89°, C3–C6–C5 88°, C3–C6–C7 116°, C5–C6–C7 119°, C6–C7–C8 122°, C6–C7–O9 116°, C8–C7–O9 59°, C7–C8–O9 59°, C7–O9–C8 62°

## CP(C)c1nccc([SiH3])n1

atom x y z
C1 0.42 -2.65 0.02
P2 1.75 -1.38 -0.08
C3 2.14 -1.43 -1.87
C4 0.72 0.13 -0.03
N5 1.12 1.17 -0.79
C6 0.40 2.28 -0.70
C7 -0.71 2.38 0.13
C8 -1.05 1.27 0.89
Si9 -2.49 1.20 2.10
N10 -0.32 0.14 0.81
H11 -0.03 -2.62 1.01
H12 0.87 -3.63 -0.14
H13 -0.35 -2.48 -0.73
H14 2.64 -2.37 -2.08
H15 1.24 -1.36 -2.48
H16 2.81 -0.61 -2.11
H17 0.72 3.11 -1.31
H18 -1.29 3.30 0.18
H19 -3.36 0.07 1.74
H20 -3.24 2.47 2.01
H21 -1.97 1.02 3.46

Angles: C1–P2–C3 101°, C1–P2–C4 99°, C3–P2–C4 100°, P2–C4–N5 117°, P2–C4–N10 117°, N5–C4–N10 125°, C4–N5–C6 116°, N5–C6–C7 122°, C6–C7–C8 118°, C7–C8–Si9 125°, C7–C8–N10 120°, Si9–C8–N10 115°, C4–N10–C8 118°

## C#C[C@H]1CC[C@@H](Cc2ccccc2)C1

atom x y z
C1 -2.79 2.99 -2.46
C2 -2.00 2.08 -2.32
C3 -1.03 1.01 -2.15
C4 0.30 1.26 -2.90
C5 1.38 0.54 -2.07
C6 0.65 -0.09 -0.87
C7 1.52 -0.22 0.37
C8 0.80 -0.88 1.52
C9 0.27 -0.12 2.56
C10 -0.44 -0.72 3.60
C11 -0.62 -2.10 3.61
C12 -0.09 -2.87 2.58
C13 0.61 -2.26 1.54
C14 -0.58 0.79 -0.70
H15 -3.48 3.78 -2.58
H16 -1.47 0.08 -2.51
H17 0.25 0.89 -3.93
H18 0.49 2.33 -2.95
H19 1.94 -0.20 -2.64
H20 2.11 1.27 -1.69
H21 0.31 -1.09 -1.16
H22 2.42 -0.80 0.12
H23 1.86 0.77 0.67
H24 0.41 0.96 2.56
H25 -0.84 -0.12 4.40
H26 -1.16 -2.57 4.41
H27 -0.22 -3.94 2.58
H28 1.03 -2.86 0.75
H29 -1.36 0.34 -0.08
H30 -0.30 1.75 -0.26

Angles: C1–C2–C3 179°, C2–C3–C4 113°, C2–C3–C14 114°, C4–C3–C14 103°, C3–C4–C5 105°, C4–C5–C6 106°, C5–C6–C7 114°, C5–C6–C14 104°, C7–C6–C14 115°, C6–C7–C8 113°, C7–C8–C9 121°, C7–C8–C13 121°, C9–C8–C13 119°, C8–C9–C10 121°, C9–C10–C11 120°, C10–C11–C12 120°, C11–C12–C13 120°, C8–C13–C12 121°, C3–C14–C6 102°

## C#CC[C@H](CC=O)SC

atom x y z
C1 -2.65 -1.32 1.94
C2 -1.50 -1.23 1.62
C3 -0.10 -1.07 1.21
C4 0.18 0.33 0.64
C5 -0.69 0.63 -0.58
C6 -0.36 1.97 -1.17
O7 -0.14 2.15 -2.35
S8 1.95 0.58 0.32
C9 2.18 -0.35 -1.21
H10 -3.67 -1.42 2.24
H11 0.15 -1.82 0.47
H12 0.55 -1.23 2.07
H13 -0.04 1.07 1.42
H14 -1.74 0.63 -0.27
H15 -0.57 -0.13 -1.35
H16 -0.33 2.81 -0.46
H17 1.64 0.10 -2.04
H18 1.89 -1.40 -1.09
H19 3.24 -0.31 -1.41

Angles: C1–C2–C3 178°, C2–C3–C4 112°, C3–C4–C5 112°, C3–C4–S8 112°, C5–C4–S8 113°, C4–C5–C6 111°, C5–C6–O7 124°, C4–S8–C9 102°